Bonds broken and formed (computed, isolated molecules, 298.15 K, bond dissociation enthalpies in kcal/mol, ±0.5 kcal/mol)

C#CC=C(C)c1ccc(C)cc1 + ammonia (N) → Cc1ccc(N)cc1 + C#CC=CC; broken C-C in C#CC=C(C)c1ccc(C)cc1 115.6, N-H in ammonia (N) 107.2; formed C-N in Cc1ccc(N)cc1 103.7, C-H in C#CC=CC 109.7; ΔH 222.8 - 213.4 = 9.4 kcal/mol

C#CCC(C)=CC1CO1 + hydrogen ([H][H]) → CC=CC1CO1 + propyne (C#CC); broken C-C in C#CCC(C)=CC1CO1 86.7, H-H in hydrogen ([H][H]) 104.1; formed C-H in CC=CC1CO1 107.8, C-H in propyne (C#CC) 91.5; ΔH 190.8 - 199.3 = -8.5 kcal/mol

C=C(C)Br + water (O) → C=C(C)O + hydrogen bromide (Br); broken C-Br in C=C(C)Br 79.0, O-H in water (O) 118.6; formed C-O in C=C(C)O 109.7, Br-H in hydrogen bromide (Br) 87.2; ΔH 197.6 - 196.9 = 0.7 kcal/mol

C=C(C)C#CC + water (O) → methanol (CO) + isopropenylacetylene (C#CC(=C)C); broken C-C in C=C(C)C#CC 123.3, O-H in water (O) 118.6; formed C-O in methanol (CO) 91.8, C-H in isopropenylacetylene (C#CC(=C)C) 130.9; ΔH 241.9 - 222.7 = 19.2 kcal/mol

C=C(C)C(C)=CC1CC1 + hydrogen sulfide (S) → methanethiol (CS) + C=C(C)C=CC1CC1; broken C-C in C=C(C)C(C)=CC1CC1 91.4, S-H in hydrogen sulfide (S) 90.9; formed C-S in methanethiol (CS) 74.4, C-H in C=C(C)C=CC1CC1 103.0; ΔH 182.3 - 177.4 = 4.9 kcal/mol